Computed positions (bohr) and forces (hartree/bohr, ±0.00018), distorted molecules. Atoms in the order of the SMILES, hydrogens last

C=CO[C@@H](/C=C/CCO)[S@@](C)=O

Energy above the relaxed shape: 0.4021 hartree

Positions:
C1 -4.737 5.354 3.695
C2 -3.795 3.848 2.002
O3 -1.866 2.253 2.999
C4 -1.300 0.357 1.108
C5 0.554 1.301 -0.675
C6 0.578 0.122 -3.051
C7 2.547 0.311 -5.076
C8 4.190 -1.980 -4.994
O9 5.406 -1.854 -2.728
S10 0.981 -1.564 3.072
C11 -1.632 -2.974 4.889
O12 1.721 -3.614 1.834
H13 -6.026 6.262 2.716
H14 -4.720 5.301 5.125
H15 -4.257 3.550 0.176
H16 -2.377 -0.780 0.405
H17 1.923 2.477 -0.334
H18 -0.743 -1.518 -3.768
H19 1.771 0.151 -6.724
H20 3.792 1.716 -4.556
H21 5.782 -1.684 -6.091
H22 3.437 -3.456 -5.480
H23 4.657 -3.167 -1.020
H24 -2.671 -4.128 3.822
H25 -1.021 -4.398 6.037
H26 -3.030 -1.493 5.786

Forces:
C1 -0.0058 0.0013 -0.5943
C2 0.0692 -0.0335 0.0940
O3 -0.0361 -0.0178 -0.0492
C4 0.1918 0.1366 0.1195
C5 -0.0822 -0.0951 -0.1196
C6 -0.0166 -0.0178 0.0090
C7 0.0094 -0.0227 0.0987
C8 0.0696 0.1510 0.0602
O9 0.0013 -0.0786 0.1412
S10 -0.1142 0.1713 0.1458
C11 -0.0139 0.1035 0.0352
O12 0.0978 -0.2027 -0.1435
H13 -0.0711 0.0623 -0.0267
H14 0.0261 -0.0194 0.6146
H15 -0.0122 -0.0001 -0.0580
H16 -0.1481 -0.1212 -0.0715
H17 0.0710 0.0687 0.0290
H18 0.0104 0.0355 0.0321
H19 -0.0490 0.0197 -0.1046
H20 0.0219 0.0436 -0.0090
H21 0.0230 0.0075 -0.0464
H22 -0.0880 -0.1678 -0.0431
H23 0.0230 0.0614 -0.0855
H24 -0.0445 -0.0324 -0.0698
H25 0.0322 -0.0219 0.0525
H26 0.0348 -0.0311 -0.0107

CC(C)[C@@H](Cc1ccco1)N=O

Energy above the relaxed shape: 0.2313 hartree

Positions:
C1 2.804 -1.588 1.594
C2 1.426 0.521 2.826
C3 -0.510 -0.116 4.188
C4 1.080 2.650 0.782
C5 -1.639 2.553 -0.916
C6 -1.239 0.156 -2.620
C7 -2.654 -2.083 -2.760
C8 -1.576 -3.439 -4.345
C9 0.504 -2.243 -5.202
O10 0.916 0.159 -4.044
N11 0.881 4.969 2.241
O12 -1.427 6.231 2.146
H13 4.485 -0.955 0.328
H14 1.404 -2.505 0.480
H15 3.376 -2.836 3.077
H16 2.855 1.512 3.913
H17 -2.088 -1.303 3.117
H18 -1.824 1.925 5.080
H19 -0.202 -1.338 5.908
H20 2.355 2.806 -0.438
H21 -1.736 4.136 -1.950
H22 -3.155 1.994 0.369
H23 -4.256 -2.396 -1.891
H24 -1.823 -5.367 -5.467
H25 2.001 -2.697 -6.705

Forces:
C1 0.0276 0.0006 -0.0246
C2 0.1701 0.0912 -0.1120
C3 -0.2351 -0.0268 0.1265
C4 -0.2071 0.0026 0.0798
C5 0.0627 -0.1281 0.0394
C6 -0.0220 0.0504 0.0479
C7 -0.0097 0.1563 0.0909
C8 0.1110 -0.1663 -0.1860
C9 0.0874 0.0158 -0.0494
O10 -0.0577 -0.0617 -0.0088
N11 -0.0869 0.0746 0.0079
O12 0.1132 -0.0685 0.0023
H13 -0.0301 -0.0124 0.0258
H14 -0.0039 -0.0172 -0.0167
H15 0.0112 -0.0128 0.0042
H16 0.0050 -0.0002 0.0151
H17 0.0301 0.0261 0.0160
H18 0.0402 -0.0634 -0.0258
H19 0.0052 0.0169 -0.0165
H20 0.1209 0.0106 -0.0945
H21 -0.0129 0.0584 -0.0321
H22 -0.0012 0.0173 -0.0055
H23 -0.0785 -0.0096 0.0480
H24 -0.0093 0.0415 0.0385
H25 -0.0302 0.0046 0.0299